Vibrations, computed (isolated molecules, harmonic)

CC(=O)N[C@@H]1C[C@H]2NNC[C@@H]2SCC[C@H]1CCc1cccnc1, C17H26N4OS:

Frequencies (harmonic, cm-1): 15, 20, 24, 34, 41, 47, 64, 66, 79, 87, 126, 149, 187, 197, 211, 221, 250, 286, 296, 307, 334, 348, 372, 406, 408, 420, 427, 464, 490, 504, 528, 573, 599, 625, 634, 648, 675, 683, 726, 728, 767, 779, 802, 811, 845, 853, 878, 882, 910, 929, 944, 959, 966, 973, 978, 998, 1003, 1012, 1026, 1042, 1046, 1058, 1058, 1062, 1063, 1087, 1099, 1105, 1125, 1136, 1137, 1155, 1163, 1167, 1211, 1217, 1221, 1229, 1232, 1249, 1257, 1273, 1281, 1292, 1293, 1303, 1315, 1319, 1327, 1340, 1351, 1366, 1372, 1372, 1385, 1393, 1407, 1415, 1421, 1443, 1460, 1476, 1479, 1488, 1493, 1495, 1507, 1514, 1516, 1518, 1525, 1540, 1622, 1642, 1743, 2992, 3009, 3019, 3031, 3034, 3040, 3047, 3050, 3055, 3057, 3061, 3066, 3084, 3087, 3092, 3101, 3110, 3142, 3147, 3148, 3169, 3178, 3206, 3475, 3527, 3638
Zero-point energy: 1112.4 kJ/mol
Entropy at 298.15 K (vibrations below 60 cm^-1 counted as 60): 667.7 J/(mol K)
Rotational constants (GHz): 0.357, 0.125, 0.101

CC(=O)N[C@@H]1C[C@@H]2O[C@@H]2[C@H](CCO)C[C@@H]1C(C)(C)C, C15H27NO3:

Frequencies (harmonic, cm-1): 31, 48, 53, 63, 78, 84, 105, 135, 145, 170, 204, 215, 226, 237, 245, 258, 266, 314, 320, 332, 354, 372, 378, 402, 418, 444, 457, 480, 491, 502, 553, 562, 606, 621, 669, 678, 692, 746, 798, 825, 833, 872, 895, 919, 933, 947, 950, 955, 963, 966, 983, 998, 1019, 1034, 1048, 1052, 1060, 1072, 1076, 1114, 1127, 1130, 1152, 1168, 1179, 1189, 1227, 1240, 1258, 1262, 1267, 1275, 1285, 1305, 1313, 1333, 1343, 1364, 1382, 1388, 1394, 1402, 1405, 1406, 1409, 1413, 1424, 1430, 1434, 1435, 1478, 1479, 1480, 1485, 1489, 1493, 1496, 1506, 1514, 1515, 1518, 1520, 1539, 1552, 1735, 2983, 3001, 3019, 3023, 3026, 3028, 3032, 3036, 3055, 3064, 3075, 3075, 3090, 3096, 3099, 3099, 3103, 3112, 3114, 3120, 3123, 3129, 3136, 3137, 3151, 3620, 3806
Zero-point energy: 1081.1 kJ/mol
Entropy at 298.15 K (vibrations below 60 cm^-1 counted as 60): 607.8 J/(mol K)
Rotational constants (GHz): 0.476, 0.297, 0.242

CC(=O)N[C@@H]1C[C@@H]2O[C@@H]2[C@H](CCO)C[C@H]1C(C)(C)C, C15H27NO3:

Frequencies (harmonic, cm-1): 19, 31, 48, 61, 67, 76, 90, 92, 142, 183, 207, 213, 231, 235, 256, 277, 284, 294, 308, 318, 336, 344, 378, 385, 391, 407, 438, 475, 493, 521, 534, 553, 582, 626, 640, 672, 721, 733, 796, 816, 825, 860, 890, 904, 923, 928, 947, 952, 962, 966, 996, 1013, 1018, 1038, 1045, 1056, 1060, 1080, 1096, 1103, 1110, 1136, 1146, 1169, 1183, 1198, 1212, 1235, 1250, 1259, 1268, 1278, 1291, 1306, 1326, 1348, 1353, 1372, 1386, 1391, 1395, 1397, 1401, 1406, 1410, 1417, 1420, 1430, 1436, 1441, 1478, 1480, 1481, 1486, 1490, 1493, 1496, 1501, 1514, 1515, 1519, 1523, 1529, 1548, 1731, 3007, 3013, 3023, 3030, 3030, 3034, 3044, 3047, 3056, 3057, 3067, 3086, 3088, 3098, 3100, 3100, 3102, 3106, 3107, 3118, 3121, 3123, 3127, 3141, 3145, 3620, 3838
Zero-point energy: 1079.7 kJ/mol
Entropy at 298.15 K (vibrations below 60 cm^-1 counted as 60): 617.2 J/(mol K)
Rotational constants (GHz): 0.498, 0.273, 0.219

CC(=O)N[C@@H]1CC[C@H](B(O)O)N(C#N)[C@H]1C(N)=O, C9H15BN4O4:

Frequencies (harmonic, cm-1): 30, 34, 48, 54, 55, 63, 81, 118, 141, 160, 189, 216, 226, 263, 272, 332, 367, 377, 386, 401, 432, 451, 468, 501, 505, 538, 553, 560, 593, 604, 617, 632, 650, 677, 691, 742, 765, 828, 878, 908, 943, 982, 1003, 1006, 1031, 1048, 1059, 1063, 1079, 1088, 1100, 1138, 1182, 1192, 1223, 1244, 1259, 1276, 1290, 1330, 1350, 1364, 1377, 1384, 1394, 1404, 1409, 1420, 1438, 1478, 1490, 1496, 1500, 1537, 1644, 1751, 1772, 2254, 2966, 3038, 3056, 3060, 3060, 3112, 3120, 3133, 3133, 3159, 3576, 3631, 3709, 3821, 3853
Zero-point energy: 692.8 kJ/mol
Entropy at 298.15 K (vibrations below 60 cm^-1 counted as 60): 586.0 J/(mol K)
Rotational constants (GHz): 0.524, 0.312, 0.260

CC(=O)N[C@@H]1CC[C@@H](B(O)O)S1, C6H12BNO3S:

Frequencies (harmonic, cm-1): 9, 34, 38, 61, 73, 143, 152, 195, 255, 273, 347, 355, 431, 447, 475, 492, 539, 568, 602, 633, 663, 673, 700, 756, 842, 900, 924, 963, 1000, 1012, 1029, 1034, 1059, 1063, 1082, 1147, 1163, 1184, 1224, 1246, 1283, 1297, 1328, 1362, 1389, 1396, 1410, 1448, 1480, 1488, 1494, 1498, 1536, 1746, 3034, 3044, 3058, 3069, 3102, 3107, 3118, 3141, 3152, 3643, 3777, 3850
Zero-point energy: 508.6 kJ/mol
Entropy at 298.15 K (vibrations below 60 cm^-1 counted as 60): 485.1 J/(mol K)
Rotational constants (GHz): 2.331, 0.350, 0.335

CC(=O)N[C@@H]1CC[C@H](B(O)O)S1, C6H12BNO3S:

Frequencies (harmonic, cm-1): 20, 36, 42, 50, 89, 132, 159, 191, 243, 282, 349, 382, 411, 448, 486, 499, 518, 552, 578, 623, 633, 660, 714, 757, 828, 901, 932, 956, 985, 1006, 1014, 1036, 1044, 1060, 1069, 1121, 1154, 1187, 1201, 1246, 1284, 1291, 1338, 1355, 1381, 1406, 1410, 1437, 1478, 1487, 1491, 1498, 1524, 1740, 3036, 3052, 3058, 3059, 3108, 3109, 3119, 3140, 3154, 3649, 3852, 3891
Zero-point energy: 508.1 kJ/mol
Entropy at 298.15 K (vibrations below 60 cm^-1 counted as 60): 484.6 J/(mol K)
Rotational constants (GHz): 1.658, 0.412, 0.394